Conformers (calculated, gas phase, atoms numbered as in the SMILES, hydrogens last, machine-learned potential, ±0.004 eV)

O=C(O)[C@@H]1CCC[C@H](F)O1:

conformer,shape,relative energy (eV)
1,O1-C2-O3-H11 -180°; O1-C2-C4-C5 -57°; C2 on C4 equatorial; F9 on C8 equatorial; hydrogen bond O3-H···O10 1.91 Å,0.000
2,O1-C2-O3-H11 -179°; O1-C2-C4-C5 -67°; hydrogen bond O3-H···O10 1.92 Å,0.060
3,O1-C2-O3-H11 -1°; O1-C2-C4-C5 -76°; C2 on C4 equatorial; F9 on C8 equatorial,0.092
4,O1-C2-O3-H11 179°; O1-C2-C4-C5 -51°; hydrogen bond O3-H···O10 1.98 Å,0.094
5,O1-C2-O3-H11 1°; O1-C2-C4-C5 -29°,0.151

O=C(O)[C@@H]1CCC[C@@H](O)O1:

conformer,shape,relative energy (eV)
1,O1-C2-O3-H11 180°; O1-C2-C4-C5 -57°; C7-C8-O9-H20 -174°; C2 on C4 equatorial; O9 on C8 axial; hydrogen bond O3-H···O10 1.89 Å,0.000
2,O1-C2-O3-H11 -1°; O1-C2-C4-C5 110°; C7-C8-O9-H20 -177°; C2 on C4 equatorial; O9 on C8 axial,0.076
3,O1-C2-O3-H11 179°; O1-C2-C4-C5 -52°; C7-C8-O9-H20 30°; C2 on C4 equatorial; O9 on C8 axial; hydrogen bond O3-H···O10 1.89 Å,0.103
4,O1-C2-O3-H11 1°; O1-C2-C4-C5 122°; C7-C8-O9-H20 -179°; C2 on C4 axial; O9 on C8 equatorial,0.107
5,O1-C2-O3-H11 178°; O1-C2-C4-C5 -28°; C7-C8-O9-H20 57°; C2 on C4 axial; O9 on C8 equatorial; hydrogen bond O3-H···O10 2.02 Å,0.124

O=C[C@@H]1CCC[C@H](Br)O1:

conformer,shape,relative energy (eV)
1,O1-C2-C3-C4 -25°; C2 on C3 axial; Br8 on C7 axial,0.000
2,O1-C2-C3-C4 -48°; C2 on C3 equatorial; Br8 on C7 equatorial,0.097
3,O1-C2-C3-C4 -79°,0.172
4,O1-C2-C3-C4 120°; C2 on C3 equatorial; Br8 on C7 equatorial,0.217
5,O1-C2-C3-C4 153°; C2 on C3 axial; Br8 on C7 axial,0.247

O=C[C@@H]1CCC[C@H](C(F)(F)F)O1:

conformer,shape,relative energy (eV)
1,O1-C2-C3-C4 -48°; C6-C7-C8-F9 178°; C2 on C3 equatorial; C8 on C7 equatorial,0.000
2,O1-C2-C3-C4 120°; C6-C7-C8-F9 180°; C2 on C3 equatorial; C8 on C7 equatorial,0.114
3,O1-C2-C3-C4 -37°; C6-C7-C8-F9 -63°,0.206
4,O1-C2-C3-C4 108°; C6-C7-C8-F9 57°,0.320

O=C[C@@H]1CCC[C@H](C2CC2)O1:

conformer,shape,relative energy (eV)
1,O1-C2-C3-C4 -49°; C6-C7-C8-C9 88°; C2 on C3 equatorial; C8 on C7 equatorial,0.000
2,O1-C2-C3-C4 -51°; C6-C7-C8-C9 -156°; C2 on C3 equatorial; C8 on C7 equatorial,0.015
3,O1-C2-C3-C4 -51°; C6-C7-C8-C9 28°; C2 on C3 equatorial; C8 on C7 equatorial,0.068
4,O1-C2-C3-C4 121°; C6-C7-C8-C9 -155°; C2 on C3 equatorial; C8 on C7 equatorial,0.100
5,O1-C2-C3-C4 -21°; C6-C7-C8-C9 95°; C2 on C3 axial; C8 on C7 axial,0.124

O=C[C@@H]1CCC[C@@H](C=O)O1:

conformer,shape,relative energy (eV)
1,O1-C2-C3-C4 -54°; C6-C7-C8-O9 -26°; C2 on C3 equatorial; C8 on C7 axial,0.000
2,O1-C2-C3-C4 124°; C6-C7-C8-O9 -39°; C2 on C3 axial; C8 on C7 equatorial,0.023
3,O1-C2-C3-C4 116°; C6-C7-C8-O9 120°; C2 on C3 equatorial; C8 on C7 axial,0.123
4,O1-C2-C3-C4 -64°; C6-C7-C8-O9 -63°,0.206
5,O1-C2-C3-C4 116°; C6-C7-C8-O9 -26°,0.211